# Effects of one substituent, calculated (isolated molecules, 298.15 K, from a machine-learned potential, ±2 kJ/mol)

## Bond dissociation enthalpy

| substituent | molecule | product | bond dissociation enthalpy (kJ/mol) |
| --- | --- | --- | --- |
| cyclopropyl | Brc1cccc(CCC2CC2)c1 | Brc1cccc(C[CH]C2CC2)c1 + [H] | 407 |
| amino | NCCc1cccc(Br)c1 | N[CH]Cc1cccc(Br)c1 + [H] | 385 |
| trifluoromethyl | FC(F)(F)CCc1cccc(Br)c1 | FC(F)(F)[CH]Cc1cccc(Br)c1 + [H] | 429 |
| mercapto | SCCc1cccc(Br)c1 | S[CH]Cc1cccc(Br)c1 + [H] | 393 |
| methoxy | COCCc1cccc(Br)c1 | CO[CH]Cc1cccc(Br)c1 + [H] | 397 |
| hydroxy | OCCc1cccc(Br)c1 | O[CH]Cc1cccc(Br)c1 + [H] | 400 |
| nitro | O=[N+]([O-])CCc1cccc(Br)c1 | O=[N+]([O-])[CH]Cc1cccc(Br)c1 + [H] | 407 |
| dimethylamino | CN(C)CCc1cccc(Br)c1 | CN(C)[CH]Cc1cccc(Br)c1 + [H] | 383 |
| aminomethyl | NCCCc1cccc(Br)c1 | NC[CH]Cc1cccc(Br)c1 + [H] | 416 |
| ethynyl | C#CCCc1cccc(Br)c1 | C#C[CH]Cc1cccc(Br)c1 + [H] | 374 |
| H | CCc1cccc(Br)c1 | [CH2]Cc1cccc(Br)c1 + [H] | 426 |
| tert-butyl | CC(C)(C)CCc1cccc(Br)c1 | CC(C)(C)[CH]Cc1cccc(Br)c1 + [H] | 417 |

| substituent | molecule | product | bond dissociation enthalpy (kJ/mol) |
| --- | --- | --- | --- |
| nitro | CCC(O)(C[N+](=O)[O-])OC | CC[C](O)OC + [CH2][N+](=O)[O-] | 372 |
| silyl | CCC(O)(C[SiH3])OC | CC[C](O)OC + [CH2][SiH3] | 359 |
| carboxy | CCC(O)(CC(=O)O)OC | CC[C](O)OC + [CH2]C(=O)O | 361 |
| cyclopropyl | CCC(O)(CC1CC1)OC | CC[C](O)OC + [CH2]C1CC1 | 359 |
| 4-aminophenyl | CCC(O)(Cc1ccc(N)cc1)OC | CC[C](O)OC + [CH2]c1ccc(N)cc1 | 319 |
| 2-thienyl | CCC(O)(Cc1cccs1)OC | CC[C](O)OC + [CH2]c1cccs1 | 310 |
| H | CCC(C)(O)OC | CC[C](O)OC + [CH3] | 370 |
| 4-chlorophenyl | CCC(O)(Cc1ccc(Cl)cc1)OC | CC[C](O)OC + [CH2]c1ccc(Cl)cc1 | 322 |
| dimethylphosphino | CCC(O)(CP(C)C)OC | CC[C](O)OC + [CH2]P(C)C | 351 |
| trifluoromethyl | CCC(O)(CC(F)(F)F)OC | CC[C](O)OC + [CH2]C(F)(F)F | 370 |

## Hydrolysis of the C(=O)-O bond with O

| substituent | molecule | product | reaction enthalpy (kJ/mol) |
| --- | --- | --- | --- |
| 2-hydroxyethyl | CC(=O)OC(CCCO)C1CC1 | CC(=O)O + OCCCC(O)C1CC1 | 13 |
| nitro | CC(=O)OC(C[N+](=O)[O-])C1CC1 | CC(=O)O + O=[N+]([O-])CC(O)C1CC1 | 10 |
| cyclobutyl | CC(=O)OC(CC1CCC1)C1CC1 | CC(=O)O + OC(CC1CCC1)C1CC1 | 16 |
| chloromethyl | CC(=O)OC(CCCl)C1CC1 | CC(=O)O + OC(CCCl)C1CC1 | 13 |
| cyano | CC(=O)OC(CC#N)C1CC1 | CC(=O)O + N#CCC(O)C1CC1 | 12 |
| H | CC(=O)OC(C)C1CC1 | CC(=O)O + CC(O)C1CC1 | 15 |
| trifluoromethyl | CC(=O)OC(CC(F)(F)F)C1CC1 | CC(=O)O + OC(CC(F)(F)F)C1CC1 | 14 |